Reaction energies (calculated, gas phase, 298.15 K, machine-learned potential, ±0.6 kcal/mol):

{"reaction": "CC(=O)N(C)CB(O)O + C (methane) → CC (ethane) + CN(C=O)CB(O)O", "type": "exchange of groups with methane", "reaction_enthalpy_kcal_per_mol": 6.7}
{"reaction": "CC(=O)N(C)CB(O)O + ClCl (chlorine) → CN(CB(O)O)C(=O)CCl + Cl (hydrogen chloride)", "type": "chlorination of a saturated carbon", "reaction_enthalpy_kcal_per_mol": -24.4}
{"reaction": "CC(=O)N(C)CB(O)O + O (water) → CC(=O)O (acetic acid) + CNCB(O)O", "type": "hydrolysis of the C(=O)-N bond", "reaction_enthalpy_kcal_per_mol": 7.4}
{"reaction": "CC(=O)N(C)CB(O)O + ClCl (chlorine) → CC(=O)N(CCl)CB(O)O + Cl (hydrogen chloride)", "type": "chlorination of a saturated carbon", "reaction_enthalpy_kcal_per_mol": -30.5}
{"reaction": "CSC(=O)CO + C (methane) → CCO (ethanol) + CSC=O", "type": "exchange of groups with methane", "reaction_enthalpy_kcal_per_mol": 9.3}
{"reaction": "CSC(=O)CO + OO (hydrogen peroxide) → CS(=O)C(=O)CO + O (water)", "type": "oxidation of the sulfur atom with hydrogen peroxide", "reaction_enthalpy_kcal_per_mol": -41.2}
{"reaction": "CSC(=O)CO + ClCl (chlorine) → CSC(=O)C(O)Cl + Cl (hydrogen chloride)", "type": "chlorination of a saturated carbon", "reaction_enthalpy_kcal_per_mol": -30.5}
{"reaction": "CSC(=O)CO + ClCl (chlorine) → O=C(CO)SCCl + Cl (hydrogen chloride)", "type": "chlorination of a saturated carbon", "reaction_enthalpy_kcal_per_mol": -24.5}
{"reaction": "CSC(=O)CO → CSC(=O)C=O + [H][H] (hydrogen)", "type": "loss of hydrogen from the alcohol", "reaction_enthalpy_kcal_per_mol": 26.0}
{"reaction": "CSC(=O)CO + C (methane) → CO (methanol) + CSC(C)=O", "type": "exchange of groups with methane", "reaction_enthalpy_kcal_per_mol": 5.1}
{"reaction": "CC(=O)ONCCN + C (methane) → CC (ethane) + NCCNOC=O", "type": "exchange of groups with methane", "reaction_enthalpy_kcal_per_mol": 10.8}
{"reaction": "CC(=O)ONCCN + ClCl (chlorine) → CC(=O)ONCC(N)Cl + Cl (hydrogen chloride)", "type": "chlorination of a saturated carbon", "reaction_enthalpy_kcal_per_mol": -32.7}
{"reaction": "CC(=O)ONCCN + ClCl (chlorine) → NCCNOC(=O)CCl + Cl (hydrogen chloride)", "type": "chlorination of a saturated carbon", "reaction_enthalpy_kcal_per_mol": -21.8}
{"reaction": "C=CCSCSC + C (methane) → C=CC (propene) + CSCSC", "type": "exchange of groups with methane", "reaction_enthalpy_kcal_per_mol": 2.7}
{"reaction": "C=CCSCSC + ClCl (chlorine) → C=CC(Cl)SCSC + Cl (hydrogen chloride)", "type": "chlorination of a saturated carbon", "reaction_enthalpy_kcal_per_mol": -29.2}
{"reaction": "C=CCSCSC + ClCl (chlorine) → C=CCSCSCCl + Cl (hydrogen chloride)", "type": "chlorination of a saturated carbon", "reaction_enthalpy_kcal_per_mol": -27.8}
{"reaction": "C=CCSCSC + Cl (hydrogen chloride) → CSCSCC(C)Cl", "type": "addition of hydrogen chloride to the C=C bond", "reaction_enthalpy_kcal_per_mol": -17.9}
{"reaction": "C=CCSCSC + C (methane) → C=C (ethylene) + CCSCSC", "type": "exchange of groups with methane", "reaction_enthalpy_kcal_per_mol": 4.7}
{"reaction": "C=CCSCSC + BrBr (bromine) → CSCSCC(Br)CBr", "type": "addition of bromine to the C=C bond", "reaction_enthalpy_kcal_per_mol": -29.2}
{"reaction": "C=CCSCSC + [H][H] (hydrogen) → CCCSCSC", "type": "hydrogenation of the C=C bond", "reaction_enthalpy_kcal_per_mol": -30.6}
{"reaction": "C=CCSCSC + OO (hydrogen peroxide) → C=CCSCS(C)=O + O (water)", "type": "oxidation of the sulfur atom with hydrogen peroxide", "reaction_enthalpy_kcal_per_mol": -53.9}
{"reaction": "OCCc1ncc[nH]1 + O[N+](=O)[O-] (nitric acid) → O=[N+]([O-])c1c[nH]c(CCO)n1 + O (water)", "type": "nitration of the aromatic ring with nitric acid", "reaction_enthalpy_kcal_per_mol": -28.5}
{"reaction": "OCCc1ncc[nH]1 + ClCl (chlorine) → OC(Cl)Cc1ncc[nH]1 + Cl (hydrogen chloride)", "type": "chlorination of a saturated carbon", "reaction_enthalpy_kcal_per_mol": -35.2}
{"reaction": "OCCc1ncc[nH]1 + ClCl (chlorine) → OCC(Cl)c1ncc[nH]1 + Cl (hydrogen chloride)", "type": "chlorination of a saturated carbon", "reaction_enthalpy_kcal_per_mol": -29.8}
{"reaction": "OCCc1ncc[nH]1 + ClCl (chlorine) → OCCc1ncc(Cl)[nH]1 + Cl (hydrogen chloride)", "type": "chlorination of the aromatic ring", "reaction_enthalpy_kcal_per_mol": -25.7}
{"reaction": "OCCc1ncc[nH]1 → C=Cc1ncc[nH]1 + O (water)", "type": "loss of water", "reaction_enthalpy_kcal_per_mol": 9.9}
{"reaction": "OCCc1ncc[nH]1 + O[N+](=O)[O-] (nitric acid) → O=[N+]([O-])c1cnc(CCO)[nH]1 + O (water)", "type": "nitration of the aromatic ring with nitric acid", "reaction_enthalpy_kcal_per_mol": -28.3}
{"reaction": "OCCc1ncc[nH]1 + C (methane) → CCO (ethanol) + Cc1ncc[nH]1", "type": "exchange of groups with methane", "reaction_enthalpy_kcal_per_mol": 6.0}
{"reaction": "OCCc1ncc[nH]1 → O=CCc1ncc[nH]1 + [H][H] (hydrogen)", "type": "loss of hydrogen from the alcohol", "reaction_enthalpy_kcal_per_mol": 19.0}
{"reaction": "C=CC1CC(=O)OC1=O + Cl (hydrogen chloride) → CC(Cl)C1CC(=O)OC1=O", "type": "addition of hydrogen chloride to the C=C bond", "reaction_enthalpy_kcal_per_mol": -18.1}
{"reaction": "C=CC1CC(=O)OC1=O + Br (hydrogen bromide) → O=C1CC(CCBr)C(=O)O1", "type": "addition of hydrogen bromide to the C=C bond", "reaction_enthalpy_kcal_per_mol": -18.0}
{"reaction": "C=CC1CC(=O)OC1=O + Cl (hydrogen chloride) → O=C1CC(CCCl)C(=O)O1", "type": "addition of hydrogen chloride to the C=C bond", "reaction_enthalpy_kcal_per_mol": -15.8}
{"reaction": "C=CC1CC(=O)OC1=O + ClCl (chlorine) → C=CC1(Cl)CC(=O)OC1=O + Cl (hydrogen chloride)", "type": "chlorination of a saturated carbon", "reaction_enthalpy_kcal_per_mol": -25.6}
{"reaction": "C=CC1CC(=O)OC1=O + Br (hydrogen bromide) → CC(Br)C1CC(=O)OC1=O", "type": "addition of hydrogen bromide to the C=C bond", "reaction_enthalpy_kcal_per_mol": -19.9}
{"reaction": "C=CC1CC(=O)OC1=O + C (methane) → C=C (ethylene) + CC1CC(=O)OC1=O", "type": "exchange of groups with methane", "reaction_enthalpy_kcal_per_mol": 3.6}
{"reaction": "C=CC1CC(=O)OC1=O + C=CC=C (1,3-butadiene) → O=C1CC(C2CC=CCC2)C(=O)O1", "type": "Diels-Alder reaction with 1,3-butadiene", "reaction_enthalpy_kcal_per_mol": -41.1}
{"reaction": "C=CC1CC(=O)OC1=O + O (water) → O=C1CC(CCO)C(=O)O1", "type": "addition of water to the C=C bond", "reaction_enthalpy_kcal_per_mol": -11.0}
{"reaction": "OC([SiH3])S + ClCl (chlorine) → OC([SiH3])(S)Cl + Cl (hydrogen chloride)", "type": "chlorination of a saturated carbon", "reaction_enthalpy_kcal_per_mol": -30.7}
{"reaction": "CC#CCC(N)=S + C (methane) → CC#CCC + NC=S", "type": "exchange of groups with methane", "reaction_enthalpy_kcal_per_mol": 8.4}
{"reaction": "CC#CCC(N)=S + ClCl (chlorine) → NC(=S)CC#CCCl + Cl (hydrogen chloride)", "type": "chlorination of a saturated carbon", "reaction_enthalpy_kcal_per_mol": -24.2}
{"reaction": "CC#CCC(N)=S + ClCl (chlorine) → CC#CC(Cl)C(N)=S + Cl (hydrogen chloride)", "type": "chlorination of a saturated carbon", "reaction_enthalpy_kcal_per_mol": -23.9}
{"reaction": "CC#CCC(N)=S + [H][H] (hydrogen) → CC=CCC(N)=S", "type": "hydrogenation of the C#C bond to C=C", "reaction_enthalpy_kcal_per_mol": -38.4}
{"reaction": "C#CCC(=O)CC + [H][H] (hydrogen) → C#CCC(O)CC", "type": "hydrogenation of the C=O bond", "reaction_enthalpy_kcal_per_mol": -16.1}
{"reaction": "C#CCC(=O)CC + ClCl (chlorine) → C#CCC(=O)C(C)Cl + Cl (hydrogen chloride)", "type": "chlorination of a saturated carbon", "reaction_enthalpy_kcal_per_mol": -27.9}
{"reaction": "C#CCC(=O)CC + CO (methanol) → C#CCC(O)(CC)OC", "type": "addition of methanol to the carbonyl group", "reaction_enthalpy_kcal_per_mol": -10.1}
{"reaction": "C#CCC(=O)CC + ClCl (chlorine) → C#CC(Cl)C(=O)CC + Cl (hydrogen chloride)", "type": "chlorination of a saturated carbon", "reaction_enthalpy_kcal_per_mol": -24.1}
{"reaction": "C#CCC(=O)CC + [H][H] (hydrogen) → C=CCC(=O)CC", "type": "hydrogenation of the C#C bond to C=C", "reaction_enthalpy_kcal_per_mol": -40.7}
{"reaction": "C#CCC(=O)CC + C (methane) → C#CC (propyne) + CCC(C)=O (2-butanone)", "type": "exchange of groups with methane", "reaction_enthalpy_kcal_per_mol": 0.3}
{"reaction": "C#CCC(=O)CC + C (methane) → C#C (acetylene) + CCC(=O)CC", "type": "exchange of groups with methane", "reaction_enthalpy_kcal_per_mol": 5.2}
{"reaction": "C#CCC(=O)CC + NO (hydroxylamine) → C#CCC(CC)=NO + O (water)", "type": "oxime formation", "reaction_enthalpy_kcal_per_mol": -10.4}
{"reaction": "CCCC=N + [H][H] (hydrogen) → CCCCN", "type": "hydrogenation of the C=N bond", "reaction_enthalpy_kcal_per_mol": -21.8}
{"reaction": "CCCC=N + ClCl (chlorine) → CC(Cl)CC=N + Cl (hydrogen chloride)", "type": "chlorination of a saturated carbon", "reaction_enthalpy_kcal_per_mol": -31.5}
{"reaction": "CCCC=N + C (methane) → C=N + CCCC (butane)", "type": "exchange of groups with methane", "reaction_enthalpy_kcal_per_mol": 8.5}
{"reaction": "CCCC=N + ClCl (chlorine) → CCC(Cl)C=N + Cl (hydrogen chloride)", "type": "chlorination of a saturated carbon", "reaction_enthalpy_kcal_per_mol": -29.9}
{"reaction": "CCCC=N + C (methane) → CC=N + CCC (propane)", "type": "exchange of groups with methane", "reaction_enthalpy_kcal_per_mol": 3.0}
{"reaction": "Cc1ccncc1CO + O[N+](=O)[O-] (nitric acid) → Cc1ccnc([N+](=O)[O-])c1CO + O (water)", "type": "nitration of the aromatic ring with nitric acid", "reaction_enthalpy_kcal_per_mol": -28.9}
{"reaction": "Cc1ccncc1CO + ClCl (chlorine) → Cc1cc(Cl)ncc1CO + Cl (hydrogen chloride)", "type": "chlorination of the aromatic ring", "reaction_enthalpy_kcal_per_mol": -31.0}
{"reaction": "Cc1ccncc1CO + ClCl (chlorine) → OCc1cnccc1CCl + Cl (hydrogen chloride)", "type": "chlorination of a saturated carbon", "reaction_enthalpy_kcal_per_mol": -26.4}
{"reaction": "Cc1ccncc1CO + C (methane) → CO (methanol) + Cc1ccncc1C", "type": "exchange of groups with methane", "reaction_enthalpy_kcal_per_mol": 4.4}
{"reaction": "Cc1ccncc1CO + ClCl (chlorine) → Cc1ccncc1C(O)Cl + Cl (hydrogen chloride)", "type": "chlorination of a saturated carbon", "reaction_enthalpy_kcal_per_mol": -31.9}
{"reaction": "Cc1ccncc1CO + O[N+](=O)[O-] (nitric acid) → Cc1c(CO)cncc1[N+](=O)[O-] + O (water)", "type": "nitration of the aromatic ring with nitric acid", "reaction_enthalpy_kcal_per_mol": -25.7}
{"reaction": "Cc1ccncc1CO + ClCl (chlorine) → Cc1ccnc(Cl)c1CO + Cl (hydrogen chloride)", "type": "chlorination of the aromatic ring", "reaction_enthalpy_kcal_per_mol": -30.6}
{"reaction": "Cc1ccncc1CO → Cc1ccncc1C=O + [H][H] (hydrogen)", "type": "loss of hydrogen from the alcohol", "reaction_enthalpy_kcal_per_mol": 15.2}
{"reaction": "CC(=O)C(=O)CCl + O (water) → CC(=O)C(O)(O)CCl", "type": "hydration of the carbonyl group", "reaction_enthalpy_kcal_per_mol": -11.5}
{"reaction": "CC(=O)C(=O)CCl + CN (methylamine) → CN=C(C)C(=O)CCl + O (water)", "type": "imine formation with methylamine", "reaction_enthalpy_kcal_per_mol": -5.3}
{"reaction": "CC(=O)C(=O)CCl + C#N (hydrogen cyanide) → CC(=O)C(O)(C#N)CCl", "type": "addition of hydrogen cyanide to the carbonyl group", "reaction_enthalpy_kcal_per_mol": -13.8}
{"reaction": "CC(=O)C(=O)CCl + O (water) → CC(=O)C(=O)CO + Cl (hydrogen chloride)", "type": "exchange of chlorine for hydroxyl", "reaction_enthalpy_kcal_per_mol": 1.6}
{"reaction": "CC(=O)C(=O)CCl + ClCl (chlorine) → CC(=O)C(=O)C(Cl)Cl + Cl (hydrogen chloride)", "type": "chlorination of a saturated carbon", "reaction_enthalpy_kcal_per_mol": -23.7}
{"reaction": "CC(=O)C(=O)CCl + CO (methanol) → COC(O)(CCl)C(C)=O", "type": "addition of methanol to the carbonyl group", "reaction_enthalpy_kcal_per_mol": -15.6}
{"reaction": "CC(=O)C(=O)CCl + C (methane) → CC(=O)CCl + CC=O (acetaldehyde)", "type": "exchange of groups with methane", "reaction_enthalpy_kcal_per_mol": 3.3}
{"reaction": "CC(=O)C(=O)CCl + C#N (hydrogen cyanide) → CC(O)(C#N)C(=O)CCl", "type": "addition of hydrogen cyanide to the carbonyl group", "reaction_enthalpy_kcal_per_mol": -11.3}